**Enthalpies of homolysis, calculated (isolated molecules, 298.15 K, from a machine-learned potential, ±0.03 eV)**

CC(=O)NCC(=N)OCP(C)C:

bond	radicals formed	enthalpy of homolysis (eV)
N-H	CC(=O)[N]CC(=N)OCP(C)C + hydrogen atom, [H]	4.642
C-H	[CH2]C(=O)NCC(=N)OCP(C)C + hydrogen atom, [H]	4.324
N-H	CC(=O)NCC(=[N])OCP(C)C + hydrogen atom, [H]	4.321
C-H	[CH2]P(C)COC(=N)CNC(C)=O + hydrogen atom, [H]	4.278
C-N	acetyl radical, C[C]=O + CP(C)COC(=N)C[NH]	4.128
C-H	CC(=O)NCC(=N)O[CH]P(C)C + hydrogen atom, [H]	4.122
C-O	CC(=O)NC[C]=N + CP(C)C[O]	3.914
C-N	CC([NH])=O + [CH2]C(=N)OCP(C)C	3.873
C-C	methyl radical, [CH3] + CP(C)COC(=N)CN[C]=O	3.858
C-C	[CH2]NC(C)=O + CP(C)CO[C]=N	3.781
C-H	CC(=O)N[CH]C(=N)OCP(C)C + hydrogen atom, [H]	3.709
C-P	C[P]COC(=N)CNC(C)=O + methyl radical, [CH3]	3.279
C-O	CC(=O)NCC(=N)[O] + [CH2]P(C)C	3.182
C-P	[CH2]OC(=N)CNC(C)=O + C[P]C	3.081

CC(=O)NCOC(=N)CCc1ccccc1:

bond	radicals formed	enthalpy of homolysis (eV)
C-H	CC(=O)NCOC(=N)CCc1cc[c]cc1 + hydrogen atom, [H]	4.888
C-H	CC(=O)NCOC(=N)CCc1c[c]ccc1 + hydrogen atom, [H]	4.876
C-H	CC(=O)NCOC(=N)CCc1[c]cccc1 + hydrogen atom, [H]	4.861
N-H	CC(=O)[N]COC(=N)CCc1ccccc1 + hydrogen atom, [H]	4.856
C-C	[CH2]CC(=N)OCNC(C)=O + phenyl radical, [c]1ccccc1	4.574
C-O	CC(=O)NC[O] + N=[C]CCc1ccccc1	4.476
C-N	CC([NH])=O + [CH2]OC(=N)CCc1ccccc1	4.429
C-N	acetyl radical, C[C]=O + [NH]COC(=N)CCc1ccccc1	4.385
C-H	CC(=O)N[CH]OC(=N)CCc1ccccc1 + hydrogen atom, [H]	4.338
N-H	CC(=O)NCOC(=[N])CCc1ccccc1 + hydrogen atom, [H]	4.291
C-H	[CH2]C(=O)NCOC(=N)CCc1ccccc1 + hydrogen atom, [H]	4.276
C-C	CC(=O)NCO[C]=N + [CH2]Cc1ccccc1	4.267
C-H	CC(=O)NCOC(=N)[CH]Cc1ccccc1 + hydrogen atom, [H]	4.057
C-H	CC(=O)NCOC(=N)C[CH]c1ccccc1 + hydrogen atom, [H]	3.907
C-C	methyl radical, [CH3] + N=C(CCc1ccccc1)OCN[C]=O	3.887
C-O	[CH2]NC(C)=O + N=C([O])CCc1ccccc1	3.528
C-C	[CH2]C(=N)OCNC(C)=O + benzyl radical, [CH2]c1ccccc1	3.235